**Computed geometry and vibrations (isolated molecules, Å, at the energy minimum)**

F[C@H]1CCCC[C@H]1Cc1ccccc1, C13H17F:

31
F[C@H]1CCCC[C@H]1Cc1ccccc1 C13H17F
H -0.863 3.151 1.919
C 1.043 -0.779 0.674
H 1.419 3.851 1.256
H -1.437 0.059 -0.200
C -0.651 -2.601 0.248
H -1.219 2.353 -1.006
C 0.592 0.629 0.267
C 1.333 1.702 1.062
C -1.232 -3.562 -0.575
H -2.452 2.267 0.246
C 0.883 3.105 0.668
C -1.378 2.201 0.065
C 0.445 -1.857 -0.187
H 0.772 -0.944 1.717
H 0.815 0.766 -0.798
H -0.949 4.254 0.556
H 1.136 3.285 -0.381
C -0.724 -3.789 -1.848
H -1.175 -4.534 -2.489
C -0.621 3.259 0.860
H -1.053 -2.420 1.236
C 0.947 -2.097 -1.467
C 0.370 -3.054 -2.293
H 2.407 1.585 0.908
H 0.774 -3.227 -3.281
H 2.132 -0.820 0.610
H 1.803 -1.532 -1.816
C -0.912 0.801 0.404
F -1.267 0.532 1.738
H 1.143 1.545 2.127
H -2.080 -4.130 -0.220

Frequencies (harmonic, cm-1): 34, 44, 65, 123, 171, 197, 244, 282, 304, 355, 385, 411, 422, 473, 521, 572, 592, 629, 658, 712, 756, 794, 814, 828, 860, 867, 891, 913, 934, 953, 976, 988, 999, 1004, 1019, 1050, 1056, 1077, 1094, 1098, 1110, 1133, 1172, 1181, 1198, 1208, 1216, 1236, 1268, 1294, 1309, 1331, 1350, 1357, 1369, 1371, 1382, 1389, 1395, 1407, 1420, 1479, 1486, 1490, 1495, 1498, 1508, 1533, 1632, 1654, 3007, 3016, 3031, 3034, 3041, 3042, 3072, 3075, 3080, 3088, 3094, 3097, 3165, 3174, 3185, 3195, 3207
Zero-point energy: 715.6 kJ/mol
Entropy at 298.15 K (vibrations below 60 cm^-1 counted as 60): 458.2 J/(mol K)
Rotational constants (GHz): 1.557, 0.377, 0.353

F[C@H]1CCCC[C@@H]1Cc1ccccc1, C13H17F:

31
F[C@H]1CCCC[C@@H]1Cc1ccccc1 C13H17F
C 0.905 1.603 2.969
C 0.244 -0.385 1.748
H -1.789 -0.997 2.047
H -1.725 -1.698 -0.714
H 2.207 0.474 1.687
C 0.574 -1.493 0.784
H -0.612 2.523 4.181
H -0.038 -2.367 1.015
C -0.374 1.715 3.504
H -1.058 -1.457 -3.087
H -2.357 -0.337 -2.713
C -0.422 0.593 -2.960
C 0.351 -1.138 -0.695
C -1.343 0.776 3.167
H 1.676 1.154 -2.906
C 1.210 0.560 2.101
C -1.310 -0.562 -2.510
H -1.451 0.013 -0.441
H 1.667 2.323 3.232
C 1.041 0.313 -2.628
H 1.617 -1.784 0.914
H -0.533 0.768 -4.031
C -1.114 -0.848 -1.025
H -2.337 0.850 3.585
H 1.390 -0.562 -3.181
H 0.669 -2.005 -1.285
F 2.544 -0.239 -0.883
H 0.944 0.925 -0.568
C 1.197 0.035 -1.150
C -1.033 -0.265 2.298
H -0.740 1.509 -2.454

Frequencies (harmonic, cm-1): 39, 64, 73, 119, 181, 204, 234, 323, 341, 366, 384, 414, 436, 445, 484, 522, 552, 629, 646, 716, 766, 786, 814, 850, 865, 868, 895, 914, 935, 943, 984, 991, 1006, 1018, 1047, 1054, 1060, 1079, 1083, 1098, 1121, 1153, 1161, 1172, 1200, 1215, 1238, 1256, 1261, 1282, 1315, 1325, 1339, 1353, 1364, 1368, 1378, 1386, 1393, 1405, 1430, 1488, 1492, 1494, 1495, 1500, 1511, 1533, 1631, 1653, 3011, 3022, 3025, 3028, 3036, 3044, 3047, 3072, 3082, 3087, 3097, 3098, 3169, 3174, 3186, 3194, 3206
Zero-point energy: 716.1 kJ/mol
Entropy at 298.15 K (vibrations below 60 cm^-1 counted as 60): 455.7 J/(mol K)
Rotational constants (GHz): 1.184, 0.448, 0.397

F[C@H]1CCCC[C@H]1Cl, C6H10ClF:

18
F[C@H]1CCCC[C@H]1Cl C6H10ClF
C -0.024 -1.080 -1.048
F -0.890 1.680 -1.029
H 2.111 0.549 1.150
H 2.066 -1.301 -0.541
C 1.310 0.474 0.416
Cl 0.188 2.640 1.632
H 0.965 -1.620 0.786
H -1.597 -1.183 0.431
C -1.313 -0.559 -0.422
H -0.157 -2.116 -1.360
H -0.233 0.365 1.915
H 1.564 1.128 -0.419
C -1.148 0.867 0.069
C 1.142 -0.964 -0.072
H 0.195 -0.500 -1.945
H -2.058 1.244 0.534
H -2.137 -0.588 -1.134
C 0.015 0.963 1.038

Frequencies (harmonic, cm-1): 121, 174, 211, 287, 302, 349, 384, 481, 554, 664, 756, 830, 845, 884, 913, 926, 995, 1023, 1051, 1086, 1096, 1144, 1178, 1225, 1255, 1277, 1301, 1339, 1367, 1374, 1376, 1391, 1399, 1411, 1482, 1494, 1496, 1509, 3022, 3038, 3050, 3060, 3077, 3087, 3088, 3095, 3102, 3114
Zero-point energy: 404.8 kJ/mol
Entropy at 298.15 K (vibrations below 60 cm^-1 counted as 60): 357.6 J/(mol K)
Rotational constants (GHz): 2.807, 1.314, 1.051